Calculated geometry and vibrations (isolated molecules, Å, at the energy minimum)

ON[C@@H]1N[C@H]2CC[C@@H]2C[C@@H]1O, C7H14N2O2:

Frequencies (harmonic, cm-1): 84, 128, 167, 221, 264, 284, 309, 320, 360, 399, 421, 461, 490, 542, 590, 627, 684, 788, 812, 824, 866, 907, 916, 961, 971, 999, 1035, 1044, 1085, 1089, 1123, 1134, 1168, 1176, 1183, 1199, 1226, 1235, 1256, 1265, 1272, 1295, 1322, 1336, 1342, 1396, 1400, 1428, 1441, 1445, 1472, 1491, 1494, 1510, 1514, 2916, 3022, 3032, 3067, 3070, 3074, 3094, 3098, 3133, 3143, 3490, 3513, 3771, 3834
Zero-point energy: 6.015 eV
Entropy at 298.15 K (vibrations below 60 cm^-1 counted as 60): 404.9 J/(mol K)
Rotational constants (GHz): 1.641, 0.920, 0.673

25
ON[C@@H]1N[C@H]2CC[C@@H]2C[C@@H]1O C7H14N2O2
C 0.3631 1.0152 -2.3452
H -0.2336 1.7628 -2.8613
C -0.0164 -1.6403 -0.0347
H -1.0163 -0.6538 -2.7485
H 1.6885 -1.1540 1.1564
H 1.4241 1.2152 -2.4858
N -1.0835 0.5496 1.8903
H 0.6130 -1.0123 -3.3663
C 0.0462 0.7196 -0.8686
H 0.9052 0.7780 2.3128
H 0.3086 -2.6752 -0.1401
H -1.1085 -1.6402 0.0310
C 0.6057 -1.0584 1.2474
H -1.5909 1.8813 3.1409
N 0.6903 1.2635 0.3043
H -0.5793 -1.3764 2.7241
H -1.6885 0.3938 1.0907
C 0.0504 -0.4952 -2.5944
H 0.4204 2.2217 0.4941
H 1.5632 -0.7113 -1.1133
C 0.3173 0.4461 1.4587
O -1.3311 1.9262 2.2183
C 0.4687 -0.7132 -1.1232
O 0.2374 -1.7772 2.4072
H -1.0541 0.7349 -0.7946

ON[C@@H]1NC[C@H](CCc2cnc[nH]2)S1, C8H14N4OS:

Frequencies (harmonic, cm-1): 36, 45, 69, 85, 123, 162, 183, 223, 265, 289, 334, 359, 400, 451, 507, 544, 578, 581, 633, 642, 658, 682, 712, 806, 821, 827, 848, 862, 870, 930, 953, 956, 985, 1019, 1047, 1055, 1073, 1108, 1122, 1124, 1142, 1166, 1178, 1207, 1228, 1262, 1265, 1284, 1305, 1328, 1358, 1368, 1380, 1400, 1404, 1424, 1454, 1474, 1477, 1479, 1492, 1500, 1512, 1622, 3026, 3039, 3042, 3051, 3079, 3098, 3111, 3118, 3251, 3261, 3449, 3535, 3614, 3655
Zero-point energy: 6.386 eV
Entropy at 298.15 K (vibrations below 60 cm^-1 counted as 60): 479.6 J/(mol K)
Rotational constants (GHz): 1.594, 0.291, 0.280

28
ON[C@@H]1NC[C@H](CCc2cnc[nH]2)S1 C8H14N4OS
C 0.0382 -0.1512 0.5422
H -1.6118 1.5381 1.9353
C -0.0852 -1.6434 -2.0762
C -0.8590 -2.6867 -2.5098
H -2.5183 -0.2372 -3.6798
H -0.4447 0.4330 -2.3713
N -0.7306 -0.5175 -2.5407
H -0.5394 3.1887 0.9304
H -0.9474 -0.2904 0.0925
N -0.6284 1.5123 2.1712
O 0.8051 3.6899 3.0718
H 0.2029 3.0618 3.5005
H 1.7024 -2.5183 -1.3855
H -0.6839 -3.7382 -2.3597
H 0.4094 -2.2405 0.6538
H -0.8022 -0.5484 2.5140
H 1.8085 -0.7898 -1.6318
C -0.1225 0.1505 2.0285
H 1.8662 -1.2464 0.7513
S 0.7550 1.3908 -0.1224
H 1.8933 2.2765 2.2215
H 0.8492 0.0743 2.5202
C 1.1583 -1.5834 -1.2556
C 0.1102 2.3910 1.2805
C 0.9069 -1.3591 0.2411
N 1.2575 3.0068 1.9085
C -1.8389 -0.9288 -3.2131
N -1.9508 -2.2345 -3.2175

ON[C@@H]1NC[C@@H]2CCCC[C@H]21, C8H16N2O:

Frequencies (harmonic, cm-1): 73, 106, 176, 196, 246, 278, 319, 333, 408, 451, 473, 490, 562, 603, 662, 678, 778, 821, 854, 864, 882, 899, 936, 947, 963, 979, 1035, 1059, 1071, 1077, 1082, 1114, 1140, 1144, 1156, 1184, 1227, 1238, 1258, 1288, 1296, 1321, 1329, 1339, 1361, 1372, 1375, 1384, 1392, 1413, 1420, 1429, 1446, 1490, 1492, 1496, 1501, 1507, 1521, 2978, 3009, 3016, 3018, 3020, 3026, 3027, 3032, 3069, 3077, 3082, 3088, 3097, 3450, 3573, 3592
Zero-point energy: 6.701 eV
Entropy at 298.15 K (vibrations below 60 cm^-1 counted as 60): 403.2 J/(mol K)
Rotational constants (GHz): 1.897, 0.831, 0.665

27
ON[C@@H]1NC[C@@H]2CCCC[C@H]21 C8H16N2O
H 0.5381 -2.7921 0.8293
H -1.5078 1.4900 -1.7741
H -0.0280 2.5350 -0.1081
H 0.9032 -2.1798 -0.7849
H 2.1259 -1.4745 1.7060
N 2.6676 1.0959 0.2409
H 3.4504 1.0545 0.8876
C 1.5810 0.2986 0.7867
C -0.5697 1.6250 0.1511
H -1.3049 -1.1773 -1.6205
O 3.1350 0.4763 -0.9519
H -2.1813 -1.9811 -0.3226
C -0.4244 -0.8805 0.3084
C -2.5502 0.1505 -0.4508
H -0.7637 -0.8044 1.3506
H 0.6098 0.3516 -1.0895
H 1.4203 0.6780 1.8013
H -3.4022 0.0557 -1.1252
H 3.1533 -0.4683 -0.7166
C -1.6359 -1.0716 -0.5826
N 1.8872 -1.1511 0.7813
H -2.9551 0.1758 0.5656
C 0.7162 -1.8865 0.2513
C 0.3090 0.4068 -0.0367
H -0.8647 1.7053 1.2028
C -1.8147 1.4642 -0.7246
H -2.4943 2.3042 -0.5749

ON[C@@H]1NC[C@H]2CCCC[C@@H]21, C8H16N2O:

Frequencies (harmonic, cm-1): 90, 117, 185, 198, 253, 296, 322, 338, 402, 437, 467, 521, 568, 582, 679, 687, 780, 826, 854, 867, 881, 903, 920, 953, 960, 992, 1016, 1054, 1069, 1075, 1080, 1119, 1136, 1154, 1160, 1183, 1214, 1245, 1262, 1274, 1294, 1323, 1334, 1338, 1361, 1375, 1379, 1384, 1391, 1406, 1413, 1427, 1446, 1490, 1492, 1497, 1500, 1507, 1529, 2977, 2990, 3012, 3016, 3025, 3037, 3042, 3047, 3069, 3076, 3080, 3082, 3096, 3444, 3575, 3601
Zero-point energy: 6.706 eV
Entropy at 298.15 K (vibrations below 60 cm^-1 counted as 60): 398.7 J/(mol K)
Rotational constants (GHz): 1.766, 0.927, 0.740

27
ON[C@@H]1NC[C@H]2CCCC[C@@H]21 C8H16N2O
H -2.0955 -1.9669 -0.2624
H -3.5079 0.0065 0.3645
C 0.8300 -1.9031 0.0315
H -0.2552 -0.6195 -1.2797
C -1.6565 -1.1109 0.2538
C -1.8772 1.3964 0.6352
N 2.2693 1.1947 -0.8439
H 0.7890 -2.7358 -0.6704
O 1.7883 0.7222 -2.0972
N 2.0710 -1.1312 -0.1609
H 2.4458 0.5747 1.0768
H -2.4767 2.2710 0.3791
H -1.9201 1.2936 1.7241
C 1.8493 0.2803 0.2095
H 3.2828 1.1477 -0.9119
H 0.0044 2.4728 0.7409
H -2.5638 0.3009 -1.0838
H -1.6531 -1.3434 1.3238
H 2.8641 -1.5359 0.3123
H 0.2522 0.1346 1.5938
C 0.3526 0.3482 0.5210
C -0.2373 -0.8528 -0.2110
H 0.7364 -2.3014 1.0487
H -0.3532 1.8272 -0.8511
H 1.9722 -0.2323 -2.0569
C -2.4907 0.1478 -0.0034
C -0.4202 1.6151 0.2175

ON[C@@H]1NC[C@H]2CCCC[C@H]21, C8H16N2O:

Frequencies (harmonic, cm-1): 71, 121, 172, 179, 255, 290, 313, 336, 399, 426, 469, 565, 592, 667, 674, 720, 776, 803, 820, 870, 875, 913, 929, 944, 951, 972, 1005, 1031, 1064, 1068, 1094, 1098, 1117, 1126, 1163, 1178, 1208, 1240, 1268, 1284, 1297, 1316, 1347, 1348, 1357, 1374, 1378, 1387, 1392, 1408, 1413, 1428, 1443, 1488, 1493, 1496, 1499, 1510, 1517, 3005, 3016, 3022, 3028, 3034, 3038, 3049, 3059, 3068, 3075, 3076, 3082, 3090, 3449, 3577, 3594
Zero-point energy: 6.708 eV
Entropy at 298.15 K (vibrations below 60 cm^-1 counted as 60): 401.3 J/(mol K)
Rotational constants (GHz): 1.903, 0.897, 0.709

27
ON[C@@H]1NC[C@H]2CCCC[C@H]21 C8H16N2O
H -2.4748 -0.5159 -0.2985
C 0.1336 -1.2819 -0.5906
H 1.1250 1.3268 -0.9601
H -1.2688 1.0801 -1.7557
H -0.4487 3.2412 -0.8598
O -0.0106 -3.3951 0.4025
C -0.5772 2.3833 -0.1982
H 1.9205 -1.0364 1.7912
H -0.0373 -0.8175 -1.5656
H -0.6897 -1.1667 1.3505
H -0.9372 2.7705 0.7601
C 1.8354 -0.4436 0.8786
H 0.4684 0.8510 1.9761
C -1.6071 1.4163 -0.7711
C 0.7561 1.6754 0.0112
H 2.1334 -1.0846 -1.0625
H 2.7749 0.0901 0.7356
H 0.9397 -3.1872 0.4402
H -2.5610 1.9210 -0.9286
N -0.4690 -2.6038 -0.6882
C -0.5011 -0.4628 0.5366
N 1.5704 -1.3387 -0.2660
C -1.8083 0.2199 0.1546
H -0.1025 -3.0594 -1.5195
H -2.2975 0.5676 1.0684
C 0.6256 0.4846 0.9591
H 1.5077 2.3656 0.3996

ON[C@@H]1NC[C@@H]2CCCCC[C@@]2(Cc2cccc3ncsc23)N1, C17H24N4OS:

Frequencies (harmonic, cm-1): 28, 49, 64, 78, 107, 135, 146, 155, 165, 180, 215, 217, 245, 257, 274, 287, 310, 315, 355, 377, 402, 424, 446, 476, 488, 507, 509, 518, 538, 540, 554, 586, 597, 620, 656, 676, 694, 715, 746, 758, 786, 795, 808, 815, 852, 857, 868, 877, 897, 922, 926, 933, 937, 959, 968, 989, 1021, 1029, 1041, 1060, 1074, 1080, 1085, 1100, 1112, 1119, 1131, 1150, 1168, 1172, 1184, 1189, 1212, 1229, 1236, 1251, 1262, 1273, 1277, 1294, 1317, 1328, 1333, 1339, 1346, 1351, 1356, 1375, 1381, 1386, 1392, 1398, 1402, 1406, 1410, 1433, 1439, 1465, 1476, 1487, 1489, 1494, 1499, 1500, 1503, 1506, 1509, 1511, 1516, 1609, 1633, 2990, 3002, 3009, 3012, 3022, 3023, 3027, 3033, 3040, 3051, 3054, 3067, 3072, 3085, 3099, 3101, 3172, 3197, 3216, 3216, 3433, 3485, 3537, 3644
Zero-point energy: 11.005 eV
Entropy at 298.15 K (vibrations below 60 cm^-1 counted as 60): 592.6 J/(mol K)
Rotational constants (GHz): 0.364, 0.201, 0.179

47
ON[C@@H]1NC[C@@H]2CCCCC[C@@]2(Cc2cccc3ncsc23)N1 C17H24N4OS
N 0.8650 2.0549 -0.1986
H -0.2211 -1.9921 -0.2720
H -0.5040 1.2487 -5.1363
C -0.6740 -1.0328 2.2847
H -1.7863 -1.2556 0.0044
H 0.3068 1.7654 -0.9959
C 0.7724 -3.2041 1.9264
H -0.1457 -0.6077 3.1423
H 1.1500 -1.3347 -2.1291
N -2.6939 1.8656 -3.6467
H 1.4771 0.3710 2.0999
O -0.1447 4.5130 0.5020
C -0.0368 2.2302 0.9188
C -0.5673 -2.5605 2.3143
C -3.5376 1.8890 -2.6673
H -1.4638 3.1802 -0.1217
H -0.8141 -2.8558 3.3358
C -0.7356 -1.0335 -0.2048
C 2.0130 -2.3369 2.1146
H 0.5816 2.4727 1.7914
C 0.4519 -0.0584 -3.7082
C -1.6131 1.0687 -3.3075
C -1.6613 0.4978 -2.0208
H 1.9986 -1.8503 3.0942
S -3.1167 1.0061 -1.2339
H -4.4605 2.4491 -2.6981
H 1.2870 -0.2981 -4.3507
H 3.2352 -0.9396 1.0418
H -1.3532 -2.9871 1.6892
H 0.7451 -3.5198 0.8806
N -0.9320 3.3501 0.7306
H 2.0739 -1.7743 0.0414
C 1.3195 -0.0498 1.1001
C 1.8362 0.9994 0.0976
C -0.6616 -0.3701 -1.5515
H 2.7415 1.4477 0.5135
H 2.1180 0.5262 -0.8419
C 0.3767 -0.6417 -2.4352
H 2.8878 -2.9893 2.1111
C -0.2116 -0.2623 1.0337
C -0.5347 0.7997 -4.1546
H 0.8850 -4.1219 2.5053
H -1.7331 -0.7962 2.4290
N -0.8765 1.0607 1.0939
H -1.4075 1.1595 1.9488
H 0.5643 4.2087 -0.0868
C 2.1998 -1.2918 1.0160